## Deprotonation enthalpies of CNc1cncnc1 (calculated, isolated molecules, 298.15 K, machine-learned potential, ±0.02 eV)

ion formed	atom	deprotonation enthalpy (eV)
C[N-]c1cncnc1	N	15.394